Reaction enthalpies from bond strengths (computed, isolated molecules, 298.15 K, bond dissociation enthalpies in kcal/mol, ±0.5 kcal/mol)

C=CCCN=O + OO (hydrogen peroxide) -> O (water) + C=CCC(O)N=O; broken H-C in C=CCCN=O 69.2, O-O in OO (hydrogen peroxide) 50.1; formed H-O in O (water) 118.6, C-O in C=CCC(O)N=O 69.8; ΔH 119.3 - 188.4 = -69.1 kcal/mol

CC(C=O)CCC(F)(F)F + CCl (chloromethane) -> C (methane) + CC(C=O)C(Cl)CC(F)(F)F; broken H-C in CC(C=O)CCC(F)(F)F 99.5, C-Cl in CCl (chloromethane) 83.6; formed H-C in C (methane) 104.7, C-Cl in CC(C=O)C(Cl)CC(F)(F)F 81.2; ΔH 183.1 - 185.9 = -2.8 kcal/mol